Proton affinities (computed, isolated molecules, 298.15 K, ±2 kJ/mol)

c1cnc2cc(C3CC3)ccc2c1:

| ion formed | atom | proton affinity (kJ/mol) |
| --- | --- | --- |
| c1c[nH+]c2cc(C3CC3)ccc2c1 | N | 970.6 |

C=CN(C)CS:

| ion formed | atom | proton affinity (kJ/mol) |
| --- | --- | --- |
| C=C[NH+](C)CS | N | 899.0 |

CC(=O)OC1CCCC(C2CC2)N1:

| ion formed | atom | proton affinity (kJ/mol) |
| --- | --- | --- |
| CC(=O)OC1CCCC(C2CC2)[NH2+]1 | N | 962.0 |

C#CCCC(=O)N=C:

| ion formed | atom | proton affinity (kJ/mol) |
| --- | --- | --- |
| C#CCCC(=O)[NH+]=C | N | 885.4 |
| C#CCCC(=[OH+])N=C | O | 850.5 |